# Isomers (computed, isolated molecules, 298.15 K, machine-learned potential, ±1 kJ/mol)

## C12H22ClN

isomer,enthalpy above the lowest of these (kJ/mol)
CC(C)[C@@]1(Cl)C[C@@H](C)C[C@H]2C[C@@H](N)[C@H]21,0.0
CC(C)[C@@]1(Cl)C[C@@H](C)C[C@@H]2C[C@H](N)[C@H]21,22.6
CC(C)[C@@]1(Cl)C[C@@H](C)C[C@H]2C[C@@H](N)[C@@H]21,3.6
CC(C)[C@@]1(Cl)C[C@@H](C)C[C@H]2C[C@H](N)[C@@H]21,16.3

## C11H13F3N2O5

isomer,enthalpy above the lowest of these (kJ/mol)
N#C[C@@H](CO)[C@]1(OC(F)(F)F)OC[C@@H](C(=O)NC2CC2)O1,9.7
N#C[C@@H](CO)[C@@]1(OC(F)(F)F)OC[C@@H](C(=O)NC2CC2)O1,0.0
N#C[C@@H](CO)[C@]1(OC(F)(F)F)OC[C@H](C(=O)NC2CC2)O1,6.3
N#C[C@@H](CO)[C@@]1(OC(F)(F)F)OC[C@H](C(=O)NC2CC2)O1,9.8

## C9H11NOS

isomer,enthalpy above the lowest of these (kJ/mol)
C[S@@](=O)/C=C\c1cccc(N)c1,14.3
C[S@@](=O)/C=C/c1cccc(N)c1,0.0

## C4H5NO2S

isomer,enthalpy above the lowest of these (kJ/mol)
O=CCC(=O)/N=C/S,92.4
N#CCOC(=O)CS,61.4
N#CCOC(=S)CO,132.8
N#CCC(=O)OCS,44.0
CC(=O)OCN=C=S,33.7
O=[N+]([O-])/C=C/C=C/S,375.0
COC(=O)CN=C=S,53.8
O=C(O)CCN=C=S,0.0
C#CCSC[N+](=O)[O-],467.4
CS(=O)(=O)/C=C/C#N,153.5
O=[N+]([O-])CC#CCS,464.9
N#CCC(=S)OCO,96.1

## C11H20FOPS

isomer,enthalpy above the lowest of these (kJ/mol)
CP(C)/C=C/[C@@H]1CC[C@H](F)[C@@H](S)[C@@H](O)C1,1.3
CP(C)/C=C/[C@@H]1CC[C@H](F)[C@H](S)[C@@H](O)C1,0.0
CP(C)/C=C/[C@@H]1CC[C@H](F)[C@@H](S)[C@H](O)C1,2.1
CP(C)/C=C/[C@@H]1CC[C@@H](F)[C@H](S)[C@@H](O)C1,3.9

## C5H8N2O3

isomer,enthalpy above the lowest of these (kJ/mol)
NC(=O)C/N=C\CC(=O)O,8.3
NC(=O)C/N=C/CC(=O)O,0.0

## C20H28O2S

isomer,enthalpy above the lowest of these (kJ/mol)
CCc1cccc(SC[C@@H]2CCC[C@@H]3CCC[C@H]3[C@H]2C(=O)O)c1,0.0
CCc1cccc(SC[C@@H]2CCC[C@@H]3CCC[C@@H]3[C@H]2C(=O)O)c1,5.5
CCc1cccc(SC[C@@H]2CCC[C@@H]3CCC[C@@H]3[C@@H]2C(=O)O)c1,14.7
CCc1cccc(SC[C@@H]2CCC[C@@H]3CCC[C@H]3[C@@H]2C(=O)O)c1,2.1

## C8H8N2O2

isomer,enthalpy above the lowest of these (kJ/mol)
N/C=C/c1ccc([N+](=O)[O-])cc1,0.0
N/C=C\c1ccc([N+](=O)[O-])cc1,0.7